## Bond lengths and angles of CC#CC[P@@H]N(C)C (computed, isolated molecules, atoms numbered as in the SMILES, hydrogens last)

bond: length (Å)
C1-C2: 1.460
C2#C3: 1.207
C3-C4: 1.456
C4-P5: 1.870
P5-N6: 1.690
N6-C7: 1.450
N6-C8: 1.455
C1-H9: 1.088
C1-H10: 1.089
C1-H11: 1.088
C4-H12: 1.091
C4-H13: 1.092
P5-H14: 1.416
C7-H15: 1.091
C7-H16: 1.089
C7-H17: 1.097
C8-H18: 1.096
C8-H19: 1.088
C8-H20: 1.092

angle: value (degrees)
C1-C2-C3: 179.2
C2-C3-C4: 176.3
C3-C4-P5: 109.8
C4-P5-N6: 104.8
P5-N6-C7: 120.7
P5-N6-C8: 117.0
C7-N6-C8: 113.0